**Conformers, calculated (gas phase, atoms numbered as in the SMILES, hydrogens last, machine-learned potential, ±0.4 kJ/mol)**

N#Cc1ccc(C[C@@H](F)C(N)=O)cc1:

conformer,shape,relative energy (kJ/mol)
1,C5-C6-C7-C8 86°; C6-C7-C8-F9 -64°; C7-C8-C10-N11 -122°; C8-C10-N11-H20 3°,0.0
2,C5-C6-C7-C8 -88°; C6-C7-C8-F9 66°; C7-C8-C10-N11 -120°; C8-C10-N11-H20 -177°,5.0
3,C5-C6-C7-C8 100°; C6-C7-C8-F9 166°; C7-C8-C10-N11 -108°; C8-C10-N11-H20 -10°,12.0
4,C5-C6-C7-C8 -83°; C6-C7-C8-F9 170°; C7-C8-C10-N11 -103°; C8-C10-N11-H20 -13°,12.0

N#Cc1ccc(C[C@@H](F)CC(=O)O)cc1:

conformer,shape,relative energy (kJ/mol)
1,C5-C6-C7-C8 -104°; C6-C7-C8-F9 -72°; C7-C8-C10-C11 65°; C8-C10-C11-O12 0°; C10-C11-O13-H23 -180°,0.0
2,C5-C6-C7-C8 -90°; C6-C7-C8-F9 67°; C7-C8-C10-C11 73°; C8-C10-C11-O12 4°; C10-C11-O13-H23 -179°,1.8
3,C5-C6-C7-C8 -79°; C6-C7-C8-F9 175°; C7-C8-C10-C11 -63°; C8-C10-C11-O12 65°; C10-C11-O13-H23 180°,3.3
4,C5-C6-C7-C8 84°; C6-C7-C8-F9 -60°; C7-C8-C10-C11 65°; C8-C10-C11-O12 -108°; C10-C11-O13-H23 -179°,4.0
5,C5-C6-C7-C8 108°; C6-C7-C8-F9 174°; C7-C8-C10-C11 172°; C8-C10-C11-O12 -32°; C10-C11-O13-H23 178°,4.9

N#Cc1ccc(C[C@@H](F)OC(F)(F)F)cc1:

conformer,shape,relative energy (kJ/mol)
1,C5-C6-C7-C8 86°; C6-C7-C8-F9 174°; C7-C8-O10-C11 151°; C8-O10-C11-F12 56°,0.0
2,C5-C6-C7-C8 94°; C6-C7-C8-F9 63°; C7-C8-O10-C11 153°; C8-O10-C11-F12 -65°,1.6
3,C5-C6-C7-C8 86°; C6-C7-C8-F9 -62°; C7-C8-O10-C11 153°; C8-O10-C11-F12 177°,2.9
4,C5-C6-C7-C8 -83°; C6-C7-C8-F9 66°; C7-C8-O10-C11 -45°; C8-O10-C11-F12 77°,11.9

N#Cc1ccc(C[C@@H](F)[SiH3])cc1:

conformer,shape,relative energy (kJ/mol)
1,C5-C6-C7-C8 72°; C6-C7-C8-F9 -70°,0.0
2,C5-C6-C7-C8 95°; C6-C7-C8-F9 63°,0.8
3,C5-C6-C7-C8 101°; C6-C7-C8-F9 177°,1.2

NC(=O)[C@@H](F)CCC(=O)O:

conformer,shape,relative energy (kJ/mol)
1,H11-N1-C2-O3 -5°; N1-C2-C4-F5 -10°; C2-C4-C6-C7 64°; C4-C6-C7-C8 66°; C6-C7-C8-O9 2°,0.0
2,H11-N1-C2-O3 -3°; N1-C2-C4-F5 -11°; C2-C4-C6-C7 59°; C4-C6-C7-C8 57°; C6-C7-C8-O9 92°; hydrogen bond O10-H···O3 1.78 Å,0.0
3,H11-N1-C2-O3 -3°; N1-C2-C4-F5 1°; C2-C4-C6-C7 -59°; C4-C6-C7-C8 -177°; C6-C7-C8-O9 3°,1.0
4,H11-N1-C2-O3 -178°; N1-C2-C4-F5 1°; C2-C4-C6-C7 -177°; C4-C6-C7-C8 -67°; C6-C7-C8-O9 -2°,1.4
5,H11-N1-C2-O3 -179°; N1-C2-C4-F5 -5°; C2-C4-C6-C7 176°; C4-C6-C7-C8 179°; C6-C7-C8-O9 0°,2.9

NC(=O)[C@@H](F)CCF:

conformer,shape,relative energy (kJ/mol)
1,H9-N1-C2-O3 -177°; N1-C2-C4-F5 -1°; C2-C4-C6-C7 177°; C4-C6-C7-F8 -62°,0.0
2,H9-N1-C2-O3 -177°; N1-C2-C4-F5 -3°; C2-C4-C6-C7 77°; C4-C6-C7-F8 64°,2.8
3,H9-N1-C2-O3 172°; N1-C2-C4-F5 2°; C2-C4-C6-C7 -74°; C4-C6-C7-F8 60°,4.1
4,H9-N1-C2-O3 -2°; N1-C2-C4-F5 -3°; C2-C4-C6-C7 174°; C4-C6-C7-F8 180°,4.5
5,H9-N1-C2-O3 -176°; N1-C2-C4-F5 -7°; C2-C4-C6-C7 66°; C4-C6-C7-F8 170°,5.7